Electron affinities of radicals, calculated (gas phase, 298.15 K, ±0.4 kcal/mol):

radical: anion, electron affinity (kcal/mol)
C=CC(=O)[CH]N: C=CC(=O)[CH-]N, 30.0
C=CC(=O)C[NH]: C=CC(=O)C[NH-], 34.2
[CH2]C(=O)ON1CCCC1: [CH2-]C(=O)ON1CCCC1, 40.7
COc1ccc([O])nc1: COc1ccc([O-])nc1, 54.1
COC(Cl)C[O]: COC(Cl)C[O-], 55.6
C=CCCC([NH])=S: C=CCCC([NH-])=S, 66.7
NC([O])(F)CCl: NC([O-])(F)CCl, 75.9
[C]#CCl: [C-]#CCl, 77.3